## Computed geometry and vibrations (gas phase, Å, at the energy minimum)

### C/C(=C\c1ccc(N)cc1)C(N)=O, C10H12N2O

25
C/C(=C\c1ccc(N)cc1)C(N)=O
C 0.07 -2.19 1.47
C -0.82 -1.94 0.30
C -0.79 -0.86 -0.50
C 0.02 0.35 -0.36
C 0.42 1.04 -1.51
C 1.19 2.20 -1.43
C 1.56 2.72 -0.19
N 2.38 3.84 -0.11
C 1.15 2.05 0.96
C 0.40 0.89 0.88
C -1.73 -3.08 -0.05
N -2.85 -2.77 -0.77
O -1.47 -4.23 0.26
H 0.29 -3.25 1.52
H 0.99 -1.62 1.40
H -0.42 -1.92 2.41
H -1.39 -0.88 -1.40
H 0.13 0.66 -2.48
H 1.49 2.70 -2.34
H 2.30 4.36 0.75
H 2.33 4.45 -0.91
H 1.42 2.45 1.93
H 0.07 0.42 1.79
H -3.23 -1.85 -0.72
H -3.50 -3.53 -0.89

Vibrational wavenumbers, cm⁻¹: 43, 58, 72, 114, 172, 199, 233, 295, 302, 322, 352, 395, 403, 422, 450, 488, 528, 551, 554, 606, 632, 655, 729, 754, 798, 812, 831, 842, 869, 924, 963, 977, 1006, 1033, 1063, 1090, 1103, 1146, 1160, 1201, 1248, 1313, 1322, 1357, 1368, 1392, 1428, 1468, 1491, 1504, 1557, 1620, 1623, 1655, 1673, 1678, 1745, 3036, 3109, 3147, 3147, 3169, 3174, 3186, 3210, 3571, 3596, 3675, 3728
Zero-point energy: 540.3 kJ/mol
Entropy at 298.15 K (vibrations below 60 cm^-1 counted as 60): 462.6 J/(mol K)
Rotational constants (GHz): 2.496, 0.339, 0.311

### C/C(=C/c1ccc(N)cc1)c1ccc(C)cc1, C16H17N

34
C/C(=C/c1ccc(N)cc1)c1ccc(C)cc1
C -1.48 0.82 3.24
C -0.64 0.52 2.03
C 0.70 0.56 2.10
C 1.69 0.37 1.03
C 1.48 0.77 -0.29
C 2.45 0.58 -1.26
C 3.68 -0.01 -0.94
N 4.63 -0.26 -1.93
C 3.90 -0.40 0.38
C 2.93 -0.20 1.34
C -1.39 0.13 0.80
C -2.42 0.93 0.31
C -3.13 0.56 -0.83
C -2.84 -0.63 -1.50
C -3.62 -1.05 -2.71
C -1.81 -1.43 -1.00
C -1.10 -1.06 0.13
H -2.13 1.68 3.06
H -2.14 -0.02 3.47
H -0.86 1.03 4.10
H 1.13 0.77 3.08
H 0.55 1.24 -0.57
H 2.26 0.90 -2.28
H 5.57 -0.31 -1.59
H 4.57 0.36 -2.73
H 4.84 -0.86 0.65
H 3.12 -0.50 2.36
H -2.67 1.86 0.81
H -3.91 1.20 -1.20
H -3.00 -1.62 -3.40
H -4.47 -1.68 -2.42
H -4.02 -0.18 -3.24
H -1.57 -2.36 -1.50
H -0.30 -1.69 0.50

Vibrational wavenumbers, cm⁻¹: 22, 28, 36, 57, 82, 122, 152, 186, 196, 228, 269, 275, 314, 342, 371, 403, 404, 411, 419, 480, 514, 526, 584, 600, 642, 649, 653, 688, 732, 737, 810, 822, 827, 831, 841, 854, 863, 886, 956, 964, 975, 986, 1005, 1024, 1034, 1039, 1064, 1065, 1088, 1104, 1132, 1146, 1200, 1203, 1233, 1245, 1251, 1305, 1307, 1328, 1339, 1357, 1401, 1414, 1417, 1435, 1465, 1485, 1497, 1498, 1500, 1552, 1558, 1610, 1625, 1655, 1662, 1672, 1693, 3028, 3038, 3089, 3104, 3122, 3126, 3131, 3165, 3166, 3169, 3169, 3182, 3185, 3192, 3200, 3565, 3667
Zero-point energy: 751.5 kJ/mol
Entropy at 298.15 K (vibrations below 60 cm^-1 counted as 60): 533.1 J/(mol K)
Rotational constants (GHz): 0.702, 0.298, 0.226

### C/C(=C\c1ccc(N)cc1)c1ccc(Cl)cc1, C15H14ClN

31
C/C(=C\c1ccc(N)cc1)c1ccc(Cl)cc1
C 0.25 1.85 -0.72
C 0.71 0.43 -0.56
C 0.02 -0.51 0.11
C -1.25 -0.37 0.82
C -2.17 -1.43 0.78
C -3.39 -1.36 1.44
C -3.73 -0.23 2.18
N -4.98 -0.13 2.80
C -2.81 0.82 2.25
C -1.60 0.75 1.58
C 2.00 0.08 -1.20
C 2.25 -1.19 -1.73
C 3.47 -1.51 -2.31
C 4.46 -0.54 -2.38
Cl 5.98 -0.93 -3.11
C 4.25 0.73 -1.88
C 3.02 1.04 -1.30
H -0.82 1.93 -0.57
H 0.48 2.21 -1.73
H 0.74 2.53 -0.02
H 0.44 -1.51 0.13
H -1.92 -2.32 0.22
H -4.08 -2.19 1.38
H -5.40 -1.02 3.01
H -5.00 0.49 3.59
H -3.05 1.70 2.84
H -0.90 1.57 1.68
H 1.47 -1.93 -1.71
H 3.64 -2.49 -2.73
H 5.03 1.47 -1.94
H 2.87 2.03 -0.92

Vibrational wavenumbers, cm⁻¹: 33, 34, 54, 77, 97, 156, 186, 208, 238, 274, 284, 305, 327, 380, 384, 416, 419, 426, 462, 494, 528, 549, 551, 621, 642, 648, 689, 724, 735, 792, 806, 829, 833, 838, 847, 863, 902, 959, 964, 974, 982, 991, 1032, 1033, 1059, 1086, 1095, 1123, 1128, 1146, 1200, 1202, 1235, 1285, 1301, 1309, 1325, 1334, 1357, 1378, 1413, 1436, 1465, 1499, 1500, 1531, 1556, 1609, 1624, 1641, 1656, 1673, 1685, 3029, 3093, 3136, 3145, 3166, 3171, 3183, 3191, 3193, 3201, 3211, 3212, 3567, 3670
Zero-point energy: 655.6 kJ/mol
Entropy at 298.15 K (vibrations below 60 cm^-1 counted as 60): 519.5 J/(mol K)
Rotational constants (GHz): 1.831, 0.133, 0.125

### C/C(=C/c1ccc(N)cc1)c1ccc(F)cc1, C15H14FN

31
C/C(=C/c1ccc(N)cc1)c1ccc(F)cc1
C 1.09 2.04 -2.70
C 0.64 1.23 -1.52
C 0.96 1.61 -0.27
C 0.68 0.92 1.00
C 0.70 -0.47 1.14
C 0.44 -1.07 2.36
C 0.17 -0.31 3.50
N -0.14 -0.92 4.71
C 0.18 1.08 3.38
C 0.43 1.68 2.15
C -0.18 0.04 -1.82
C -1.43 -0.14 -1.22
C -2.22 -1.25 -1.50
C -1.74 -2.18 -2.41
F -2.50 -3.26 -2.68
C -0.52 -2.04 -3.04
C 0.25 -0.92 -2.75
H 1.63 2.93 -2.38
H 0.23 2.35 -3.31
H 1.74 1.46 -3.35
H 1.48 2.56 -0.16
H 0.91 -1.09 0.28
H 0.46 -2.15 2.44
H 0.05 -0.35 5.52
H 0.23 -1.85 4.81
H -0.03 1.70 4.24
H 0.44 2.76 2.08
H -1.78 0.59 -0.50
H -3.18 -1.39 -1.04
H -0.19 -2.79 -3.74
H 1.21 -0.80 -3.23

Vibrational wavenumbers, cm⁻¹: 27, 34, 56, 84, 123, 157, 188, 199, 238, 268, 282, 326, 368, 398, 409, 417, 423, 427, 484, 516, 531, 580, 597, 634, 648, 648, 689, 734, 741, 813, 827, 830, 833, 843, 853, 864, 887, 957, 958, 976, 978, 1022, 1033, 1034, 1064, 1087, 1102, 1113, 1146, 1177, 1200, 1235, 1250, 1264, 1304, 1308, 1322, 1329, 1357, 1400, 1415, 1435, 1466, 1486, 1498, 1550, 1557, 1624, 1633, 1654, 1656, 1673, 1693, 3028, 3088, 3124, 3133, 3166, 3171, 3182, 3188, 3194, 3199, 3214, 3216, 3566, 3668
Zero-point energy: 658.4 kJ/mol
Entropy at 298.15 K (vibrations below 60 cm^-1 counted as 60): 511.1 J/(mol K)
Rotational constants (GHz): 0.691, 0.296, 0.224

### C/C(=C/c1ccc(N)cc1)c1ccccc1, C15H15N

31
C/C(=C/c1ccc(N)cc1)c1ccccc1
C -1.97 -1.83 2.30
C -1.09 -1.10 1.33
C -0.10 -1.75 0.68
C 0.81 -1.23 -0.35
C 0.43 -0.30 -1.32
C 1.32 0.14 -2.29
C 2.62 -0.36 -2.33
N 3.54 0.13 -3.27
C 3.01 -1.30 -1.38
C 2.11 -1.74 -0.42
C -1.37 0.35 1.17
C -2.65 0.81 0.90
C -2.91 2.18 0.77
C -1.88 3.10 0.95
C -0.60 2.65 1.24
C -0.34 1.29 1.35
H -1.66 -2.87 2.40
H -1.95 -1.35 3.28
H -3.01 -1.82 1.97
H 0.05 -2.79 0.95
H -0.58 0.09 -1.32
H 1.00 0.86 -3.03
H 3.11 0.48 -4.11
H 4.28 -0.51 -3.49
H 4.02 -1.70 -1.40
H 2.43 -2.48 0.30
H -3.46 0.11 0.76
H -3.91 2.52 0.55
H -2.08 4.16 0.86
H 0.20 3.36 1.38
H 0.66 0.94 1.58

Vibrational wavenumbers, cm⁻¹: 30, 40, 61, 92, 132, 178, 192, 214, 273, 279, 282, 370, 378, 408, 409, 419, 495, 513, 538, 585, 602, 628, 640, 653, 710, 726, 752, 779, 814, 828, 836, 860, 863, 885, 933, 957, 976, 989, 1004, 1016, 1022, 1033, 1047, 1064, 1089, 1100, 1107, 1146, 1172, 1199, 1200, 1235, 1250, 1306, 1310, 1328, 1354, 1357, 1400, 1415, 1465, 1476, 1486, 1498, 1531, 1556, 1621, 1625, 1649, 1655, 1672, 1692, 3028, 3088, 3123, 3132, 3164, 3170, 3175, 3181, 3181, 3189, 3196, 3198, 3206, 3564, 3667
Zero-point energy: 679.8 kJ/mol
Entropy at 298.15 K (vibrations below 60 cm^-1 counted as 60): 494.6 J/(mol K)
Rotational constants (GHz): 0.901, 0.340, 0.271

### C/C(=C\c1ccc(N)cc1)c1cccs1, C13H13NS

28
C/C(=C\c1ccc(N)cc1)c1cccs1
C -0.63 0.40 1.88
C 0.58 0.66 1.03
C 0.69 0.28 -0.26
C -0.26 -0.52 -1.04
C -0.94 -1.64 -0.53
C -1.81 -2.37 -1.32
C -2.03 -2.03 -2.65
N -2.87 -2.80 -3.46
C -1.34 -0.94 -3.18
C -0.47 -0.21 -2.39
C 1.65 1.42 1.67
C 1.66 1.93 2.95
C 2.86 2.62 3.27
C 3.75 2.62 2.24
S 3.15 1.78 0.88
H -0.43 -0.33 2.66
H -0.94 1.32 2.38
H -1.47 0.05 1.28
H 1.56 0.61 -0.81
H -0.76 -1.95 0.49
H -2.31 -3.24 -0.90
H -3.26 -2.31 -4.24
H -3.58 -3.31 -2.96
H -1.48 -0.67 -4.22
H 0.06 0.63 -2.82
H 0.84 1.82 3.64
H 3.05 3.10 4.22
H 4.74 3.06 2.21

Vibrational wavenumbers, cm⁻¹: 21, 46, 49, 94, 137, 165, 204, 233, 278, 292, 338, 361, 388, 411, 421, 465, 511, 523, 533, 594, 618, 631, 650, 704, 713, 746, 759, 802, 830, 833, 844, 861, 868, 882, 913, 959, 960, 976, 1033, 1062, 1069, 1077, 1091, 1102, 1145, 1199, 1237, 1241, 1281, 1308, 1329, 1356, 1379, 1390, 1424, 1464, 1479, 1495, 1506, 1553, 1566, 1623, 1655, 1673, 1677, 3036, 3097, 3130, 3149, 3168, 3172, 3184, 3199, 3216, 3229, 3254, 3568, 3671
Zero-point energy: 592.7 kJ/mol
Entropy at 298.15 K (vibrations below 60 cm^-1 counted as 60): 489.1 J/(mol K)
Rotational constants (GHz): 1.905, 0.215, 0.198